Computed effects of one substituent (gas phase, 298.15 K, ±2 kJ/mol)

**Addition of hydrogen cyanide to the carbonyl group with C#N**

substituent: molecule, product, reaction enthalpy (kJ/mol)
- aminomethyl: NCCCC=O, N#CC(O)CCCN, -77
- methylsulfinyl: CS(=O)CCC=O, CS(=O)CCC(O)C#N, -70
- amino: NCCC=O, N#CC(O)CCN, -68
- methoxymethyl: COCCCC=O, COCCCC(O)C#N, -65
- methylthio: CSCCC=O, CSCCC(O)C#N, -64
- hydroxymethyl: O=CCCCO, N#CC(O)CCCO, -63
- oxiranyl: O=CCCC1CO1, N#CC(O)CCC1CO1, -63
- dimethylphosphino: CP(C)CCC=O, CP(C)CCC(O)C#N, -62
- 4-methylphenyl: Cc1ccc(CCC=O)cc1, Cc1ccc(CCC(O)C#N)cc1, -61
- isopropenyl: C=C(C)CCC=O, C=C(C)CCC(O)C#N, -61
- methylsulfonyl: CS(=O)(=O)CCC=O, CS(=O)(=O)CCC(O)C#N, -61
- phenyl: O=CCCc1ccccc1, N#CC(O)CCc1ccccc1, -60
- vinyl: C=CCCC=O, C=CCCC(O)C#N, -60
- fluoro: O=CCCF, N#CC(O)CCF, -60
- carboxy: O=CCCC(=O)O, N#CC(O)CCC(=O)O, -59
- carbamoyl: NC(=O)CCC=O, N#CC(O)CCC(N)=O, -59
- phenoxy: O=CCCOc1ccccc1, N#CC(O)CCOc1ccccc1, -59
- hydroxy: O=CCCO, N#CC(O)CCO, -59
- 4-fluorophenyl: O=CCCc1ccc(F)cc1, N#CC(O)CCc1ccc(F)cc1, -59
- bromo: O=CCCBr, N#CC(O)CCBr, -58
- trifluoromethoxy: O=CCCOC(F)(F)F, N#CC(O)CCOC(F)(F)F, -58
- 2-furyl: O=CCCc1ccco1, N#CC(O)CCc1ccco1, -58
- ethynyl: C#CCCC=O, C#CCCC(O)C#N, -57
- 4-pyridyl: O=CCCc1ccncc1, N#CC(O)CCc1ccncc1, -57
- trimethylsilyl: C[Si](C)(C)CCC=O, C[Si](C)(C)CCC(O)C#N, -57
- 4-(trifluoromethyl)phenyl: O=CCCc1ccc(C(F)(F)F)cc1, N#CC(O)CCc1ccc(C(F)(F)F)cc1, -56
- methoxycarbonyl: COC(=O)CCC=O, COC(=O)CCC(O)C#N, -56
- mercapto: O=CCCS, N#CC(O)CCS, -56
- tert-butyl: CC(C)(C)CCC=O, CC(C)(C)CCC(O)C#N, -55
- propynyl: CC#CCCC=O, CC#CCCC(O)C#N, -55
- isopropyl: CC(C)CCC=O, CC(C)CCC(O)C#N, -55
- methyl: CCCC=O, CCCC(O)C#N, -55
- ethyl: CCCCC=O, CCCCC(O)C#N, -55
- silyl: O=CCC[SiH3], N#CC(O)CC[SiH3], -55
- carboxymethyl: O=CCCCC(=O)O, N#CC(O)CCCC(=O)O, -54
- 2-hydroxyethyl: O=CCCCCO, N#CC(O)CCCCO, -54
- allyl: C=CCCCC=O, C=CCCCC(O)C#N, -53
- trifluoromethyl: O=CCCC(F)(F)F, N#CC(O)CCC(F)(F)F, -52
- difluoromethyl: O=CCCC(F)F, N#CC(O)CCC(F)F, -50
- dihydroxyboryl: O=CCCB(O)O, N#CC(O)CCB(O)O, -49

**Bond dissociation enthalpy**

substituent: molecule, product, bond dissociation enthalpy (kJ/mol)
- phenyl: c1ccc(CCCCCc2ccccc2)cc1, [CH](CCCc1ccccc1)Cc1ccccc1 + [H], 406
- carbamoyl: NC(=O)CCCCCc1ccccc1, NC(=O)CCC[CH]Cc1ccccc1 + [H], 408
- acetyl: CC(=O)CCCCCc1ccccc1, CC(=O)CCC[CH]Cc1ccccc1 + [H], 409
- vinyl: C=CCCCCCc1ccccc1, C=CCCC[CH]Cc1ccccc1 + [H], 409
- acetamido: CC(=O)NCCCCCc1ccccc1, CC(=O)NCCC[CH]Cc1ccccc1 + [H], 409
- dimethylamino: CN(C)CCCCCc1ccccc1, CN(C)CCC[CH]Cc1ccccc1 + [H], 411
- methylsulfonyl: CS(=O)(=O)CCCCCc1ccccc1, CS(=O)(=O)CCC[CH]Cc1ccccc1 + [H], 411
- tert-butyl: CC(C)(C)CCCCCc1ccccc1, CC(C)(C)CCC[CH]Cc1ccccc1 + [H], 411
- cyclopropyl: c1ccc(CCCCCC2CC2)cc1, [CH](CCCC1CC1)Cc1ccccc1 + [H], 411
- aminomethyl: NCCCCCCc1ccccc1, NCCCC[CH]Cc1ccccc1 + [H], 412
- cyano: N#CCCCCCc1ccccc1, N#CCCC[CH]Cc1ccccc1 + [H], 413
- chloro: ClCCCCCc1ccccc1, ClCCC[CH]Cc1ccccc1 + [H], 413
- hydroxymethyl: OCCCCCCc1ccccc1, OCCCC[CH]Cc1ccccc1 + [H], 413
- benzyl: c1ccc(CCCCCCc2ccccc2)cc1, [CH](CCCCc1ccccc1)Cc1ccccc1 + [H], 413
- acetoxy: CC(=O)OCCCCCc1ccccc1, CC(=O)OCCC[CH]Cc1ccccc1 + [H], 413
- methylthio: CSCCCCCc1ccccc1, CSCCC[CH]Cc1ccccc1 + [H], 413
- mercapto: SCCCCCc1ccccc1, SCCC[CH]Cc1ccccc1 + [H], 414
- formyl: O=CCCCCCc1ccccc1, O=CCCC[CH]Cc1ccccc1 + [H], 414
- isopropyl: CC(C)CCCCCc1ccccc1, CC(C)CCC[CH]Cc1ccccc1 + [H], 414
- methoxycarbonyl: COC(=O)CCCCCc1ccccc1, COC(=O)CCC[CH]Cc1ccccc1 + [H], 415
- carboxy: O=C(O)CCCCCc1ccccc1, O=C(O)CCC[CH]Cc1ccccc1 + [H], 415
- bromo: BrCCCCCc1ccccc1, BrCCC[CH]Cc1ccccc1 + [H], 415
- methoxy: COCCCCCc1ccccc1, COCCC[CH]Cc1ccccc1 + [H], 415
- ethyl: CCCCCCCc1ccccc1, CCCCC[CH]Cc1ccccc1 + [H], 415
- fluoro: FCCCCCc1ccccc1, FCCC[CH]Cc1ccccc1 + [H], 416
- trifluoromethyl: FC(F)(F)CCCCCc1ccccc1, FC(F)(F)CCC[CH]Cc1ccccc1 + [H], 416
- ethynyl: C#CCCCCCc1ccccc1, C#CCCC[CH]Cc1ccccc1 + [H], 416
- nitro: O=[N+]([O-])CCCCCc1ccccc1, O=[N+]([O-])CCC[CH]Cc1ccccc1 + [H], 416

**Proton affinity**

substituent: molecule, product, proton affinity (kJ/mol)
- nitro: NC(C(=O)OCC(F)(F)F)[N+](=O)[O-], [NH3+]C(C(=O)OCC(F)(F)F)[N+](=O)[O-], 820
- fluoro: NC(F)C(=O)OCC(F)(F)F, [NH3+]C(F)C(=O)OCC(F)(F)F, 826
- cyano: N#CC(N)C(=O)OCC(F)(F)F, N#CC([NH3+])C(=O)OCC(F)(F)F, 829
- chloro: NC(Cl)C(=O)OCC(F)(F)F, [NH3+]C(Cl)C(=O)OCC(F)(F)F, 837
- bromo: NC(Br)C(=O)OCC(F)(F)F, [NH3+]C(Br)C(=O)OCC(F)(F)F, 838
- trifluoromethyl: NC(C(=O)OCC(F)(F)F)C(F)(F)F, [NH3+]C(C(=O)OCC(F)(F)F)C(F)(F)F, 844
- methylsulfonyl: CS(=O)(=O)C(N)C(=O)OCC(F)(F)F, CS(=O)(=O)C([NH3+])C(=O)OCC(F)(F)F, 864
- hydroxy: NC(O)C(=O)OCC(F)(F)F, [NH3+]C(O)C(=O)OCC(F)(F)F, 868
- mercapto: NC(S)C(=O)OCC(F)(F)F, [NH3+]C(S)C(=O)OCC(F)(F)F, 871
- H: NCC(=O)OCC(F)(F)F, [NH3+]CC(=O)OCC(F)(F)F, 882
- methoxy: COC(N)C(=O)OCC(F)(F)F, COC([NH3+])C(=O)OCC(F)(F)F, 882
- ethynyl: C#CC(N)C(=O)OCC(F)(F)F, C#CC([NH3+])C(=O)OCC(F)(F)F, 883
- acetoxy: CC(=O)OC(N)C(=O)OCC(F)(F)F, CC(=O)OC([NH3+])C(=O)OCC(F)(F)F, 883
- carboxy: NC(C(=O)O)C(=O)OCC(F)(F)F, [NH3+]C(C(=O)O)C(=O)OCC(F)(F)F, 885
- methylthio: CSC(N)C(=O)OCC(F)(F)F, CSC([NH3+])C(=O)OCC(F)(F)F, 885
- formyl: NC(C=O)C(=O)OCC(F)(F)F, [NH3+]C(C=O)C(=O)OCC(F)(F)F, 885
- vinyl: C=CC(N)C(=O)OCC(F)(F)F, C=CC([NH3+])C(=O)OCC(F)(F)F, 896
- methyl: CC(N)C(=O)OCC(F)(F)F, CC([NH3+])C(=O)OCC(F)(F)F, 897
- amino: NC(N)C(=O)OCC(F)(F)F, NC([NH3+])C(=O)OCC(F)(F)F, 898
- methoxycarbonyl: COC(=O)C(N)C(=O)OCC(F)(F)F, COC(=O)C([NH3+])C(=O)OCC(F)(F)F, 906
- ethyl: CCC(N)C(=O)OCC(F)(F)F, CCC([NH3+])C(=O)OCC(F)(F)F, 906
- acetyl: CC(=O)C(N)C(=O)OCC(F)(F)F, CC(=O)C([NH3+])C(=O)OCC(F)(F)F, 907
- hydroxymethyl: NC(CO)C(=O)OCC(F)(F)F, [NH3+]C(CO)C(=O)OCC(F)(F)F, 908
- dimethylamino: CN(C)C(N)C(=O)OCC(F)(F)F, CN(C)C([NH3+])C(=O)OCC(F)(F)F, 909
- isopropyl: CC(C)C(N)C(=O)OCC(F)(F)F, CC(C)C([NH3+])C(=O)OCC(F)(F)F, 911
- cyclopropyl: NC(C(=O)OCC(F)(F)F)C1CC1, [NH3+]C(C(=O)OCC(F)(F)F)C1CC1, 912
- carbamoyl: NC(=O)C(N)C(=O)OCC(F)(F)F, NC(=O)C([NH3+])C(=O)OCC(F)(F)F, 913
- tert-butyl: CC(C)(C)C(N)C(=O)OCC(F)(F)F, CC(C)(C)C([NH3+])C(=O)OCC(F)(F)F, 914
- phenyl: NC(C(=O)OCC(F)(F)F)c1ccccc1, [NH3+]C(C(=O)OCC(F)(F)F)c1ccccc1, 915
- benzyl: NC(Cc1ccccc1)C(=O)OCC(F)(F)F, [NH3+]C(Cc1ccccc1)C(=O)OCC(F)(F)F, 921
- aminomethyl: NCC(N)C(=O)OCC(F)(F)F, NCC([NH3+])C(=O)OCC(F)(F)F, 938